**Conformers, computed (isolated molecules, atoms numbered as in the SMILES, hydrogens last, machine-learned potential, ±0.1 kcal/mol)**

**C=C[C@H](O/C=C/c1ccncc1)[C@@H]1CO1**

conformer	shape	relative energy (kcal/mol)
1	C1-C2-C3-O4 4°; C2-C3-O4-C5 170°; C3-O4-C5-C6 -179°; C5-C6-C7-C8 -165°; C2-C3-C13-C14 -87°	0.00
2	C1-C2-C3-O4 3°; C2-C3-O4-C5 160°; C3-O4-C5-C6 8°; C5-C6-C7-C8 -154°; C2-C3-C13-C14 -75°	0.21
3	C1-C2-C3-O4 -128°; C2-C3-O4-C5 172°; C3-O4-C5-C6 -179°; C5-C6-C7-C8 15°; C2-C3-C13-C14 -89°	0.40
4	C1-C2-C3-O4 -139°; C2-C3-O4-C5 75°; C3-O4-C5-C6 0°; C5-C6-C7-C8 -166°; C2-C3-C13-C14 -89°	0.60
5	C1-C2-C3-O4 -123°; C2-C3-O4-C5 72°; C3-O4-C5-C6 -166°; C5-C6-C7-C8 -164°; C2-C3-C13-C14 -88°	1.10

**C=C[C@H](O/C=C\c1ccncc1)[C@H]1CO1**

conformer	shape	relative energy (kcal/mol)
1	C1-C2-C3-O4 3°; C2-C3-O4-C5 80°; C3-O4-C5-C6 -169°; C5-C6-C7-C8 180°; C2-C3-C13-C14 -142°	0.00
2	C1-C2-C3-O4 -130°; C2-C3-O4-C5 158°; C3-O4-C5-C6 175°; C5-C6-C7-C8 4°; C2-C3-C13-C14 97°	0.01
3	C1-C2-C3-O4 -122°; C2-C3-O4-C5 72°; C3-O4-C5-C6 -174°; C5-C6-C7-C8 -178°; C2-C3-C13-C14 -35°	0.18
4	C1-C2-C3-O4 -4°; C2-C3-O4-C5 158°; C3-O4-C5-C6 162°; C5-C6-C7-C8 -179°; C2-C3-C13-C14 -143°	0.33
5	C1-C2-C3-O4 -124°; C2-C3-O4-C5 81°; C3-O4-C5-C6 -166°; C5-C6-C7-C8 179°; C2-C3-C13-C14 107°	1.01

**C=C[C@H](O/C=C\c1ccncc1)[C@@H]1CO1**

conformer	shape	relative energy (kcal/mol)
1	C1-C2-C3-O4 -1°; C2-C3-O4-C5 164°; C3-O4-C5-C6 177°; C5-C6-C7-C8 173°; C2-C3-C13-C14 -88°	0.00
2	C1-C2-C3-O4 2°; C2-C3-O4-C5 81°; C3-O4-C5-C6 -165°; C5-C6-C7-C8 175°; C2-C3-C13-C14 32°	0.28
3	C1-C2-C3-O4 -126°; C2-C3-O4-C5 170°; C3-O4-C5-C6 174°; C5-C6-C7-C8 -176°; C2-C3-C13-C14 -90°	0.43
4	C1-C2-C3-O4 -126°; C2-C3-O4-C5 73°; C3-O4-C5-C6 -172°; C5-C6-C7-C8 -5°; C2-C3-C13-C14 -90°	0.81